# Reaction thermochemistry (calculated, gas phase, 298.15 K, from a machine-learned potential, ±2 kJ/mol)

reaction	type	reaction enthalpy (kJ/mol)	ΔG (kJ/mol)
C1CC2NC2CS1 + ClCl -> ClC1CC2NC2CS1 + Cl	chlorination of a saturated carbon	-121	-118
C1CC2NC2CS1 + ClCl -> ClC1CSCC2NC12 + Cl	chlorination of a saturated carbon	-131	-129
C1CC2NC2CS1 + OO -> O=S1CCC2NC2C1 + O	oxidation of the sulfur atom with hydrogen peroxide	-224	-218
C1CC2NCC2CN1 + ClCl -> ClC1NCCC2NCC12 + Cl	chlorination of a saturated carbon	-143	-140
C1CC2NCC2CN1 + ClCl -> ClC12CNCCC1NC2 + Cl	chlorination of a saturated carbon	-136	-134